## Effects of one substituent, computed (isolated molecules, 298.15 K, ±0.5 kcal/mol)

### Bond dissociation enthalpy

| substituent | molecule | product | bond dissociation enthalpy (kcal/mol) |
| --- | --- | --- | --- |
| benzyl | C=COC(=O)CCc1ccccc1 | C=CO[C]=O + [CH2]Cc1ccccc1 | 94.6 |
| phenyl | C=COC(=O)Cc1ccccc1 | C=CO[C]=O + [CH2]c1ccccc1 | 80.7 |
| 4-aminophenyl | C=COC(=O)Cc1ccc(N)cc1 | C=CO[C]=O + [CH2]c1ccc(N)cc1 | 80.1 |
| dimethylphosphino | C=COC(=O)CP(C)C | C=CO[C]=O + [CH2]P(C)C | 90.3 |
| 4-chlorophenyl | C=COC(=O)Cc1ccc(Cl)cc1 | C=CO[C]=O + [CH2]c1ccc(Cl)cc1 | 80.3 |

### Deprotonation enthalpy

| substituent | molecule | product | deprotonation enthalpy (kcal/mol) |
| --- | --- | --- | --- |
| cyano | COC(=O)COC(=O)NCC#N | COC(=O)COC(=O)N[CH-]C#N | 361.0 |
| nitro | COC(=O)COC(=O)NC[N+](=O)[O-] | COC(=O)COC(=O)N[CH-][N+](=O)[O-] | 344.8 |
| methoxycarbonyl | COC(=O)CNC(=O)OCC(=O)OC | COC(=O)[CH-]NC(=O)OCC(=O)OC | 359.5 |
| formyl | COC(=O)COC(=O)NCC=O | COC(=O)COC(=O)N[CH-]C=O | 348.6 |
| methylsulfonyl | COC(=O)COC(=O)NCS(C)(=O)=O | COC(=O)COC(=O)N[CH-]S(C)(=O)=O | 360.2 |

### Proton affinity

| substituent | molecule | product | proton affinity (kcal/mol) |
| --- | --- | --- | --- |
| ethyl | CCC(N)C(=O)OCCO | CCC(N)C(=[OH+])OCCO | 214.8 |
| methylthio | CSC(N)C(=O)OCCO | CSC(N)C(=[OH+])OCCO | 211.0 |
| isopropyl | CC(C)C(N)C(=O)OCCO | CC(C)C(N)C(=[OH+])OCCO | 215.0 |
| cyclopropyl | NC(C(=O)OCCO)C1CC1 | NC(C(=[OH+])OCCO)C1CC1 | 215.7 |
| nitro | NC(C(=O)OCCO)[N+](=O)[O-] | NC(C(=[OH+])OCCO)[N+](=O)[O-] | 198.6 |